**Reaction thermochemistry (computed, isolated molecules, 298.15 K, from a machine-learned potential, ±2 kJ/mol)**

reaction: type, heat of reaction (kJ/mol), Gibbs energy of reaction (kJ/mol), log10 K
CC(S)C=O + O (water) → CC(S)C(O)O: hydration of the carbonyl group, -40.0, 10.1, -1.8
CC(S)C=O + NO (hydroxylamine) → CC(S)C=NO + O (water): oxime formation, -50.8, -44.6, 7.8
CC([SiH3])C=O + CO (methanol) → COC(O)C(C)[SiH3]: addition of methanol to the carbonyl group, -44.2, 10.6, -1.9
CC([SiH3])C=O + OO (hydrogen peroxide) → CC([SiH3])C(=O)O + O (water): oxidation of the C(=O)-H group with hydrogen peroxide, -369.1, -363.8, 63.7